**Enthalpies of homolysis of CCc1ncc(N)cn1, computed (isolated molecules, 298.15 K, ±0.5 kcal/mol)**

| bond | radicals formed | enthalpy of homolysis (kcal/mol) |
| --- | --- | --- |
| C-C | [CH3] + [CH2]c1ncc(N)cn1 | 78.8 |
| C-H | C[CH]c1ncc(N)cn1 + [H] | 87.4 |
| N-H | CCc1ncc([NH])cn1 + [H] | 91.1 |
| C-H | [CH2]Cc1ncc(N)cn1 + [H] | 101.9 |
| C-C | [CH2]C + Nc1cn[c]nc1 | 102.0 |
| C-N | CCc1nc[c]cn1 + [NH2] | 104.6 |
| C-H | CCc1n[c]c(N)cn1 + [H] | 105.2 |